# Geometry, computed (gas phase, Å, at the energy minimum)

## C=C/C=C/C=C\Oc1ccccc1, C12H12O

25
C=C/C=C/C=C\Oc1ccccc1
H -0.8161 -2.6819 0.5062
H -5.3664 -1.9021 2.3583
H 4.3854 2.1580 -3.0780
C -0.6347 -1.6173 0.5701
H -1.4712 0.2917 1.1667
C 2.6197 1.6794 -0.2216
C -5.1229 -0.8500 2.4250
H 2.9518 0.2760 -3.8035
C -3.9251 -0.3931 2.0348
H 2.5046 2.0560 0.7844
C -2.8751 -1.2373 1.5056
H 4.1522 3.0599 -0.7811
C -1.6778 -0.7699 1.1006
H -5.8792 -0.1858 2.8153
C 2.8682 0.6665 -2.7992
C 3.5359 2.2330 -1.1043
H 1.3221 -1.8415 -0.2442
O 0.9226 0.1298 0.2737
C 1.8297 0.6128 -0.6375
H 1.2942 -0.6974 -2.2534
C 1.9388 0.1055 -1.9269
C 0.5617 -1.1831 0.1546
C 3.6691 1.7260 -2.3947
H -3.0817 -2.3010 1.4378
H -3.7059 0.6660 2.1112

Rotational constants (GHz): 2.730, 0.260, 0.250

## C=C/C=C\C=C/Oc1ccccc1, C12H12O

25
C=C/C=C\C=C/Oc1ccccc1
C -0.9251 1.8747 0.5211
C -0.4418 4.1540 1.4179
H -1.6771 -3.0590 0.0963
H 1.0969 -5.2091 -2.3829
O -0.3443 -0.9010 0.2037
C -0.8428 5.4167 1.6203
C 1.6484 -3.2032 -1.8580
C -0.7514 -3.1170 -0.4575
H -1.0437 -5.1220 -1.1360
H 2.5788 -3.2281 -2.4075
H 0.5387 3.8565 1.7670
C 0.3316 1.2539 0.8807
C 0.8157 -4.3139 -1.8481
C 0.6021 -0.0439 0.6876
C 0.0946 -2.0129 -0.4723
H -0.2108 6.1355 2.1196
H 1.5487 -0.4953 0.9540
H -2.2397 3.4977 0.4251
H 1.9266 -1.1683 -1.2124
C -1.2637 3.1611 0.7541
H -1.6436 1.2372 0.0234
C 1.2924 -2.0419 -1.1762
H -1.8165 5.7522 1.2884
C -0.3877 -4.2632 -1.1485
H 1.1141 1.8394 1.3401

Rotational constants (GHz): 3.581, 0.258, 0.247

## C=C/C=C\C=C\Oc1ccccc1, C12H12O

25
C=C/C=C\C=C\Oc1ccccc1
C 1.2876 -0.4902 -0.1745
H -1.3230 1.9612 0.0965
C -2.2005 0.0024 0.2071
C 4.2397 -1.1213 0.3089
C -2.2387 1.3905 0.1534
H 4.4380 0.1948 -1.3891
H -0.2270 0.5049 -1.2993
H 5.9180 -1.9932 1.2538
H 3.5406 -1.6018 0.9816
H 2.1554 0.6760 -1.7644
C 3.7085 -0.2608 -0.7301
H 6.2803 -0.8850 -0.1809
H -5.5999 1.8160 0.3670
H -5.5002 -0.6571 0.4883
O -1.0262 -0.7101 0.1851
H 1.4532 -1.1552 0.6619
C 2.4041 0.0139 -0.9428
H -3.3042 -1.8166 0.3760
C -4.6477 1.3080 0.3226
C -3.3704 -0.7394 0.3314
C -4.5905 -0.0819 0.3919
C 0.0279 -0.1599 -0.4821
H -3.5041 3.1157 0.1621
C 5.5507 -1.3470 0.4711
C -3.4717 2.0363 0.2047

Rotational constants (GHz): 3.416, 0.246, 0.236

## C=C/C=C/C=C\S, C6H8S

15
C=C/C=C/C=C\S
H 2.2059 0.9987 0.6792
H -3.1920 -1.8082 0.4142
C 1.8773 1.0869 -0.3503
C -1.4511 -0.7437 -0.1217
H 0.1638 -0.2249 1.2403
H 3.5971 2.1585 -0.9562
C -2.2545 -1.3869 0.7434
C -0.1797 -0.1481 0.2133
H -2.9708 -2.2907 2.7471
S -1.8749 -1.5927 2.4445
H 0.2679 0.5740 -1.7110
C 0.6007 0.4913 -0.6811
C 2.6500 1.7256 -1.2397
H -1.7825 -0.6663 -1.1498
H 2.3428 1.8263 -2.2721

Rotational constants (GHz): 7.806, 0.749, 0.683

## C=C/C=C\C=C/S(C)(=O)=O, C7H10O2S

20
C=C/C=C\C=C/S(C)(=O)=O
C -2.2398 3.4002 0.8594
S 1.7568 -2.1359 -0.1942
C 0.4549 -2.9432 -1.0761
O 1.4375 -2.2099 1.2020
H 2.3765 -0.2453 -1.5209
H -0.6236 2.8426 -0.3427
C -1.2968 2.5412 0.4488
C -0.2412 0.2772 0.7034
C -1.1527 1.2207 1.0296
H -2.3396 4.3812 0.4204
H 0.4887 -3.9863 -0.7688
H -0.2533 -0.6607 1.2388
H -0.4939 -2.4921 -0.7975
C 0.7772 0.4504 -0.3111
H -1.8631 0.9783 1.8117
C 1.6527 -0.4709 -0.7507
H -2.9313 3.1311 1.6467
O 3.0033 -2.6503 -0.6775
H 0.8488 1.4247 -0.7786
H 0.6389 -2.8530 -2.1427

Rotational constants (GHz): 3.523, 0.462, 0.450

## C=C/C=C\C=C\S(C)(=O)=O, C7H10O2S

20
C=C/C=C\C=C\S(C)(=O)=O
O -2.4025 -2.2067 -2.0481
C -0.3965 0.1301 -0.0231
H -0.6305 -1.0741 -3.8951
H -1.6776 0.4889 -1.7029
H -0.1421 -2.7687 -3.6309
S -1.0549 -1.8530 -1.7111
C 1.0600 0.9800 2.5065
C -0.4089 1.4623 0.5407
C 1.6727 1.4405 3.6051
H -0.9891 2.2082 0.0120
H 2.2763 0.7953 4.2253
H 0.1643 -0.6544 0.4690
C 0.2433 1.8317 1.6640
C -0.1351 -1.7629 -3.2164
O -0.3034 -2.6505 -0.7860
C -1.0638 -0.1999 -1.1373
H 0.8794 -1.4452 -2.9952
H 1.5778 2.4761 3.9032
H 0.1570 2.8642 1.9828
H 1.1735 -0.0618 2.2377

Rotational constants (GHz): 2.996, 0.444, 0.422